## Computed tautomers (gas phase, 298.15 K, ±1.5 to 4 kJ/mol)

{"tautomer_a": "CCCC(N)C=CO", "tautomer_b": "CCCC(N)CC=O", "delta_h_a_to_b_kj_per_mol": -28.2, "delta_g_a_to_b_kj_per_mol": -32.5}
{"tautomer_a": "C=C(O)NC1CC(C(C)(C)C)=C(O)O1", "tautomer_b": "CC(=O)NC1CC(C(C)(C)C)C(=O)O1", "delta_h_a_to_b_kj_per_mol": -194.6, "delta_g_a_to_b_kj_per_mol": -196.9}
{"tautomer_a": "CC(O)=NC1CC(C(C)(C)C)=C(O)O1", "tautomer_b": "CC(=O)NC1CC(C(C)(C)C)C(=O)O1", "delta_h_a_to_b_kj_per_mol": -148.9, "delta_g_a_to_b_kj_per_mol": -152.8}
{"tautomer_a": "CC(O)=NC1CC(C(C)(C)C)C(=O)O1", "tautomer_b": "CC(=O)NC1CC(C(C)(C)C)C(=O)O1", "delta_h_a_to_b_kj_per_mol": -41.0, "delta_g_a_to_b_kj_per_mol": -45.2}
{"tautomer_a": "C=C(O)NC1CC(C(C)(C)C)C(=O)O1", "tautomer_b": "CC(=O)NC1CC(C(C)(C)C)C(=O)O1", "delta_h_a_to_b_kj_per_mol": -97.7, "delta_g_a_to_b_kj_per_mol": -101.9}
{"tautomer_a": "CSN1CCC(N)C=C1O", "tautomer_b": "CSN1CCC(N)CC1=O", "delta_h_a_to_b_kj_per_mol": -79.1, "delta_g_a_to_b_kj_per_mol": -80.4}
{"tautomer_a": "C=CS(=O)(=O)CCOC(=C)O", "tautomer_b": "C=CS(=O)(=O)CCOC(C)=O", "delta_h_a_to_b_kj_per_mol": -113.3, "delta_g_a_to_b_kj_per_mol": -113.3}
{"tautomer_a": "OC(=CCl)CC(O)c1ccc(F)cc1", "tautomer_b": "O=C(CCl)CC(O)c1ccc(F)cc1", "delta_h_a_to_b_kj_per_mol": -28.3, "delta_g_a_to_b_kj_per_mol": -30.2}
{"tautomer_a": "OC(=CC(O)c1ccc(F)cc1)CCl", "tautomer_b": "O=C(CCl)CC(O)c1ccc(F)cc1", "delta_h_a_to_b_kj_per_mol": -34.3, "delta_g_a_to_b_kj_per_mol": -35.9}
{"tautomer_a": "COC(N)C(Cc1ncncc1CN=O)OCC(=O)c1nnco1", "tautomer_b": "COC(N)C(Cc1ncncc1C=NO)OCC(=O)c1nnco1", "delta_h_a_to_b_kj_per_mol": -73.3, "delta_g_a_to_b_kj_per_mol": -67.6}
{"tautomer_a": "COC(N)C(C=C1NC=NC=C1C=NO)OC=C(O)c1nnco1", "tautomer_b": "COC(N)C(Cc1ncncc1C=NO)OCC(=O)c1nnco1", "delta_h_a_to_b_kj_per_mol": -68.3, "delta_g_a_to_b_kj_per_mol": -64.9}
{"tautomer_a": "COC(N)C(C=C1NC=NC=C1CN=O)OC=C(O)c1nnco1", "tautomer_b": "COC(N)C(Cc1ncncc1C=NO)OCC(=O)c1nnco1", "delta_h_a_to_b_kj_per_mol": -145.3, "delta_g_a_to_b_kj_per_mol": -141.6}
{"tautomer_a": "COC(N)C(C=C1N=CNC=C1CN=O)OC=C(O)c1nnco1", "tautomer_b": "COC(N)C(Cc1ncncc1C=NO)OCC(=O)c1nnco1", "delta_h_a_to_b_kj_per_mol": -158.5, "delta_g_a_to_b_kj_per_mol": -148.4}